## Reaction enthalpies from bond strengths, computed (gas phase, 298.15 K, bond dissociation enthalpies in kJ/mol, from a machine-learned potential, ±2 kJ/mol)

C=CCOCC(C)C + OO (hydrogen peroxide) -> O (water) + C=C(O)COCC(C)C; broken H-C in C=CCOCC(C)C 456.6, O-O in OO (hydrogen peroxide) 209.5; formed H-O in O (water) 496.4, C-O in C=C(O)COCC(C)C 466.1; ΔH 666.1 - 962.5 = -296.4 kJ/mol